Tautomeric equilibria (computed, gas phase, 298.15 K, ±1.7 kJ/mol):

tautomer A,tautomer B,ΔH (A to B) (kJ/mol),ΔG (A to B) (kJ/mol)
COCC1CCC(=O)N1,COCC1CCC(O)=N1,49.8,51.3
COCC1CCC(=O)N1,COCC1CC=C(O)N1,110.7,111.6
CP(C)C1CCC(=O)N1,CP(C)C1CCC(O)=N1,42.9,43.5
CP(C)C1CCC(=O)N1,CP(C)C1CC=C(O)N1,109.9,110.2
CS(=O)C1CCC(=O)N1,CS(=O)C1CCC(O)=N1,37.3,37.7
CS(=O)C1CCC(=O)N1,CS(=O)C1CC=C(O)N1,102.0,101.1
N#CCC1CCC(=O)N1,N#CCC1CC=C(O)N1,105.6,105.7
N#CCC1CCC(=O)N1,N#CCC1CCC(O)=N1,39.1,40.7